Electron affinities of radicals (computed, gas phase, 298.15 K, ±0.7 kcal/mol)

radical	anion	electron affinity (kcal/mol)
[O]C(c1cccnn1)c1cnncc1CCc1ccc[nH]1	[O-]C(c1cccnn1)c1cnncc1CCc1ccc[nH]1	85.6
OC(c1cccnn1)c1cnncc1CCC1=CC=C[N]1	OC(c1cccnn1)c1cnncc1CCc1ccc[n-]1	68.3